Relaxed molecules, computed positions (Å). Atoms in no particular order

23
C11H9NO2
C 2.123 -0.957 -0.734
C -2.083 0.546 -0.285
O -3.270 1.157 -0.537
H -2.363 -1.549 -0.676
C 4.426 -0.599 0.023
H -1.202 -1.209 0.586
H -3.123 -2.147 1.706
H 1.117 2.524 0.592
C -0.950 1.239 -0.480
H 3.448 1.750 0.823
C -2.155 -0.883 0.171
H -1.071 2.287 -0.723
O -4.184 -0.475 1.416
H 0.099 -1.134 -1.381
C 0.421 0.734 -0.366
H 2.417 -1.921 -1.125
C 0.815 -0.516 -0.860
H -3.929 0.783 0.067
C 2.707 1.118 0.356
N 5.517 -0.969 0.139
C 3.073 -0.145 -0.116
C -3.231 -1.184 1.182
C 1.397 1.548 0.225

Bonds of each atom but hydrogen, with their lengths:
C1: H16 1.081, C17 1.386, C21 1.394
C2: O3 1.359, C9 1.342, C11 1.502
O3: C2 1.359, H18 0.969
C5: N20 1.158, C21 1.434
C9: C2 1.342, H12 1.083, C15 1.465
C11: C2 1.502, H4 1.097, H6 1.089, C22 1.507
O13: C22 1.211
C15: C9 1.465, C17 1.401, C23 1.402
C17: C1 1.386, H14 1.080, C15 1.401
C19: H10 1.080, C21 1.397, C23 1.385
N20: C5 1.158
C21: C1 1.394, C5 1.434, C19 1.397
C22: H7 1.102, C11 1.507, O13 1.211
C23: H8 1.080, C15 1.402, C19 1.385

Double bonds: C2=C9, O13=C22
Triple bond: C5#N20
Aromatic bonds: C1:C17, C1:C21, C15:C17, C15:C23, C19:C21, C19:C23

SMILES: N#Cc1ccc(/C=C(/O)CC=O)cc1

Atoms in the order of the SMILES: N20, C5, C21, C19, C23, C15, C9, C2, O3, C11, C22, O13, C17, C1

---

23
C8H14S
C -1.455 2.831 -0.732
H 0.444 0.713 -0.671
C 1.134 -0.316 1.092
H -1.724 3.878 -0.605
H -2.814 -1.039 -0.521
C -1.344 0.335 0.504
H 2.921 -0.085 -0.177
S -1.818 2.032 0.840
H -0.398 2.773 -0.978
C -0.553 -1.211 -0.739
H -1.561 -0.192 1.436
H -0.143 -1.452 -1.717
H 0.758 -1.075 1.783
H -2.051 2.415 -1.541
C 0.081 -0.034 0.038
H 3.877 -2.278 0.199
C -1.906 -0.464 -0.688
H -0.569 -2.112 -0.125
H 1.302 0.597 1.671
C 2.418 -0.784 0.484
C 2.954 -1.988 0.680
H 2.482 -2.711 1.332
H -2.036 0.167 -1.566

Bonds of each atom but hydrogen, with their lengths:
C1: H4 1.088, S8 1.800, H9 1.087, H14 1.088
C3: H13 1.093, C15 1.516, H19 1.094, C20 1.496
C6: S8 1.794, H11 1.092, C15 1.544, C17 1.541
S8: C1 1.800, C6 1.794
C10: H12 1.088, C15 1.546, C17 1.546, H18 1.090
C15: H2 1.092, C3 1.516, C6 1.544, C10 1.546
C17: H5 1.088, C6 1.541, C10 1.546, H23 1.089
C20: C3 1.496, H7 1.086, C21 1.332
C21: H16 1.080, C20 1.332, H22 1.082

Double bond: C20=C21

SMILES: C=CC[C@H]1CC[C@@H]1SC

Atoms in the order of the SMILES: C21, C20, C3, C15, C10, C17, C6, S8, C1

---

32
C12H17NO2
C 1.020 -1.554 -1.315
H -2.326 0.261 -0.208
C 0.259 -0.264 3.989
H 1.236 1.508 1.266
H -1.780 -0.531 4.607
H -2.317 2.454 0.985
H 0.274 -2.684 -2.993
C 1.105 0.315 3.048
O 0.579 1.212 -1.381
C 0.578 1.060 1.999
H -0.691 2.768 0.381
C -0.326 0.478 -0.994
C -1.376 1.982 0.700
C -1.116 -0.093 3.874
H 2.175 0.193 3.136
N -0.213 -0.865 -0.968
C 1.022 -0.818 -3.748
H 0.669 -0.838 4.809
H -2.712 0.786 2.740
C -1.631 1.053 -0.493
C -1.640 0.650 2.822
H -0.982 -1.393 -0.599
H 1.137 -1.191 -4.764
C 1.088 -1.986 -2.774
H 0.041 -0.335 -3.686
H 1.111 -2.419 -0.660
H -2.074 1.619 -1.314
H 1.842 -0.877 -1.093
C -0.801 1.234 1.872
O 2.051 0.122 -3.530
H 1.765 0.669 -2.785
H 2.029 -2.517 -2.923

Bonds of each atom but hydrogen, with their lengths:
C1: N16 1.454, C24 1.523, H26 1.089, H28 1.088
C3: C8 1.392, C14 1.390, H18 1.082
C8: C3 1.392, C10 1.390, H15 1.081
O9: C12 1.228
C10: H4 1.082, C8 1.390, C29 1.396
C12: O9 1.228, N16 1.348, C20 1.512
C13: H6 1.091, H11 1.090, C20 1.533, C29 1.505
C14: C3 1.390, H5 1.082, C21 1.390
N16: C1 1.454, C12 1.348, H22 1.003
C17: H23 1.088, C24 1.522, H25 1.095, O30 1.411
C20: H2 1.092, C12 1.512, C13 1.533, H27 1.091
C21: C14 1.390, H19 1.084, C29 1.396
C24: C1 1.523, H7 1.094, C17 1.522, H32 1.091
C29: C10 1.396, C13 1.505, C21 1.396
O30: C17 1.411, H31 0.967

Double bond: O9=C12
Aromatic bonds: C3:C8, C3:C14, C8:C10, C10:C29, C14:C21, C21:C29

SMILES: O=C(CCc1ccccc1)NCCCO

Atoms in the order of the SMILES: O9, C12, C20, C13, C29, C21, C14, C3, C8, C10, N16, C1, C24, C17, O30

---

13
C2H4F3O3P
F 2.321 -0.319 0.574
H -1.547 -0.195 1.843
P -0.668 0.847 0.203
C 1.341 -1.080 0.098
H -1.892 2.310 -0.767
O -1.482 1.471 -0.999
H 0.928 0.275 -1.471
O 0.027 1.768 1.090
F 0.744 -1.670 1.145
H -0.284 -0.997 -1.262
F 1.904 -2.053 -0.628
O -1.757 -0.061 0.913
C 0.363 -0.296 -0.737

Bonds of each atom but hydrogen, with their lengths:
F1: C4 1.329
P3: O6 1.580, O8 1.455, O12 1.586, C13 1.804
C4: F1 1.329, F9 1.342, F11 1.338, C13 1.506
O6: P3 1.580, H5 0.962
O8: P3 1.455
F9: C4 1.342
F11: C4 1.338
O12: H2 0.963, P3 1.586
C13: P3 1.804, C4 1.506, H7 1.088, H10 1.089

Double bond: P3=O8

SMILES: O=P(O)(O)CC(F)(F)F

Atoms in the order of the SMILES: O8, P3, O6, O12, C13, C4, F1, F9, F11